# Bond dissociation enthalpies of C=Cc1cnsc1, computed (gas phase, 298.15 K, some bonds left out, machine-learned potential, ±0.019 eV)

bond	radicals formed	bond dissociation enthalpy (eV)
C-C	vinyl radical, [CH]=C + [c]1cnsc1	5.182
C-H	[CH]=Cc1cnsc1 + hydrogen atom, [H]	4.825
C-H	C=Cc1[c]nsc1 + hydrogen atom, [H]	4.770
C-H	C=Cc1[c]snc1 + hydrogen atom, [H]	5.084